Effects of one substituent, calculated (isolated molecules, 298.15 K, ±0.5 kcal/mol)

Bond dissociation enthalpy

substituent: molecule | product | bond dissociation enthalpy (kcal/mol)
formyl: O=CCSCCO | [CH2]C=O + OCC[S] | 67.2
nitro: O=[N+]([O-])CSCCO | [CH2][N+](=O)[O-] + OCC[S] | 72.4
carboxymethyl: O=C(O)CCSCCO | [CH2]CC(=O)O + OCC[S] | 73.2
chloromethyl: OCCSCCCl | OCC[S] + [CH2]CCl | 73.2
trifluoromethyl: OCCSCC(F)(F)F | OCC[S] + [CH2]C(F)(F)F | 73.8
aminomethyl: NCCSCCO | [CH2]CN + OCC[S] | 74.7
benzyl: OCCSCCc1ccccc1 | OCC[S] + [CH2]Cc1ccccc1 | 74.9
fluoro: OCCSCF | OCC[S] + [CH2]F | 75.9

Condensation of the acid with methylamine with CN

substituent: molecule | product | reaction enthalpy (kcal/mol)
2-thienyl: NC(=O)C(Nc1cccs1)C(=O)O | CNC(=O)C(Nc1cccs1)C(N)=O + O | -10.8
cyanomethyl: N#CCNC(C(N)=O)C(=O)O | CNC(=O)C(NCC#N)C(N)=O + O | -10.8
phenoxy: NC(=O)C(NOc1ccccc1)C(=O)O | CNC(=O)C(NOc1ccccc1)C(N)=O + O | -10.2
dimethylphosphino: CP(C)NC(C(N)=O)C(=O)O | CNC(=O)C(NP(C)C)C(N)=O + O | -9.8
H: NC(=O)C(N)C(=O)O | CNC(=O)C(N)C(N)=O + O | -9.6
tert-butyl: CC(C)(C)NC(C(N)=O)C(=O)O | CNC(=O)C(NC(C)(C)C)C(N)=O + O | -9.0
cyclopropyl: NC(=O)C(NC1CC1)C(=O)O | CNC(=O)C(NC1CC1)C(N)=O + O | -9.0

Deprotonation enthalpy

substituent: molecule | product | deprotonation enthalpy (kcal/mol)
nitro: CC(CCC(F)(F)F)[N+](=O)[O-] | C[C-](CCC(F)(F)F)[N+](=O)[O-] | 348.3
azidocarbonyl: CC(CCC(F)(F)F)C(=O)N=[N+]=[N-] | C[C-](CCC(F)(F)F)C(=O)N=[N+]=[N-] | 349.6
formyl: CC(C=O)CCC(F)(F)F | C[C-](C=O)CCC(F)(F)F | 355.8
acetyl: CC(=O)C(C)CCC(F)(F)F | CC(=O)[C-](C)CCC(F)(F)F | 360.8
carboxy: CC(CCC(F)(F)F)C(=O)O | C[C-](CCC(F)(F)F)C(=O)O | 361.4
methylsulfonyl: CC(CCC(F)(F)F)S(C)(=O)=O | C[C-](CCC(F)(F)F)S(C)(=O)=O | 362.0
methoxycarbonyl: COC(=O)C(C)CCC(F)(F)F | COC(=O)[C-](C)CCC(F)(F)F | 366.5
cyano: CC(C#N)CCC(F)(F)F | C[C-](C#N)CCC(F)(F)F | 368.0